## Conformers (computed, gas phase, atoms numbered as in the SMILES, hydrogens last, ±0.4 kJ/mol)

### CC(C)(C)C/C=C\CC#N

{"conformer": "1", "shape": "C1-C2-C5-C6 -65°; C2-C5-C6-C7 101°; C6-C7-C8-C9 -119°", "energy_above_the_lowest_kj_per_mol": 0.00}
{"conformer": "2", "shape": "C1-C2-C5-C6 -176°; C2-C5-C6-C7 -101°; C6-C7-C8-C9 -131°", "energy_above_the_lowest_kj_per_mol": 1.15}
{"conformer": "3", "shape": "C1-C2-C5-C6 66°; C2-C5-C6-C7 -103°; C6-C7-C8-C9 -123°", "energy_above_the_lowest_kj_per_mol": 1.18}

### O=C(c1cnno1)c1nnncc1S(=O)(=O)c1cncnn1

{"conformer": "1", "shape": "O1-C2-C3-C4 -177°; O1-C2-C8-N9 145°; C12-C13-S14-O15 4°; C13-S14-C17-C18 -134°", "energy_above_the_lowest_kj_per_mol": 0.00}
{"conformer": "2", "shape": "O1-C2-C3-C4 8°; O1-C2-C8-N9 -123°; C12-C13-S14-O15 -10°; C13-S14-C17-C18 129°", "energy_above_the_lowest_kj_per_mol": 3.30}
{"conformer": "3", "shape": "O1-C2-C3-C4 1°; O1-C2-C8-N9 66°; C12-C13-S14-O15 -30°; C13-S14-C17-C18 135°", "energy_above_the_lowest_kj_per_mol": 6.69}

### OCCOB(O)c1cnccn1

{"conformer": "1", "shape": "H13-O1-C2-C3 -167°; O1-C2-C3-O4 69°; C2-C3-O4-B5 -112°; C3-O4-B5-O6 -7°; O4-B5-O6-H18 -180°; hydrogen bond O6-H···N12 2.26 Å", "energy_above_the_lowest_kj_per_mol": 0.00}
{"conformer": "2", "shape": "H13-O1-C2-C3 -164°; O1-C2-C3-O4 78°; C2-C3-O4-B5 -82°; C3-O4-B5-O6 14°; O4-B5-O6-H18 15°; hydrogen bond O6-H···O1 1.86 Å", "energy_above_the_lowest_kj_per_mol": 12.24}
{"conformer": "3", "shape": "H13-O1-C2-C3 164°; O1-C2-C3-O4 -79°; C2-C3-O4-B5 81°; C3-O4-B5-O6 -14°; O4-B5-O6-H18 -14°; hydrogen bond O6-H···O1 1.87 Å", "energy_above_the_lowest_kj_per_mol": 14.19}
{"conformer": "4", "shape": "H13-O1-C2-C3 53°; O1-C2-C3-O4 -60°; C2-C3-O4-B5 -160°; C3-O4-B5-O6 176°; O4-B5-O6-H18 175°", "energy_above_the_lowest_kj_per_mol": 24.49}

### N#C[C@](N)(CCCO)C(=O)O

{"conformer": "1", "shape": "C2-C3-N4-H12 76°; C2-C3-C5-C6 79°; C3-C5-C6-C7 -60°; C5-C6-C7-O8 80°; C6-C7-O8-H20 -137°; hydrogen bond N4-H···O8 2.17 Å", "energy_above_the_lowest_kj_per_mol": 0.00}
{"conformer": "2", "shape": "C2-C3-N4-H12 49°; C2-C3-C5-C6 76°; C3-C5-C6-C7 -56°; C5-C6-C7-O8 79°; C6-C7-O8-H20 -130°; hydrogen bond N4-H···O8 2.19 Å; hydrogen bond O11-H···N4 1.96 Å", "energy_above_the_lowest_kj_per_mol": 0.67}
{"conformer": "3", "shape": "C2-C3-N4-H12 -108°; C2-C3-C5-C6 -170°; C3-C5-C6-C7 -61°; C5-C6-C7-O8 -46°; C6-C7-O8-H20 -166°; hydrogen bond N4-H···O8 2.12 Å; hydrogen bond O11-H···N4 1.86 Å", "energy_above_the_lowest_kj_per_mol": 1.84}
{"conformer": "4", "shape": "C2-C3-N4-H12 63°; C2-C3-C5-C6 -165°; C3-C5-C6-C7 -68°; C5-C6-C7-O8 69°; C6-C7-O8-H20 -75°; hydrogen bond O8-H···N4 1.87 Å; hydrogen bond O11-H···O8 1.72 Å", "energy_above_the_lowest_kj_per_mol": 2.40}
{"conformer": "5", "shape": "C2-C3-N4-H12 37°; C2-C3-C5-C6 -71°; C3-C5-C6-C7 62°; C5-C6-C7-O8 53°; C6-C7-O8-H20 -116°; hydrogen bond O11-H···N4 1.95 Å", "energy_above_the_lowest_kj_per_mol": 2.64}

### Nc1ccc(CN(C=O)C[C@H]2CO2)cc1

{"conformer": "1", "shape": "H16-N1-C2-C3 -28°; C4-C5-C6-N7 65°; C5-C6-N7-C8 -118°; C6-N7-C8-O9 -178°; C6-N7-C10-C11 75°", "energy_above_the_lowest_kj_per_mol": 0.00}
{"conformer": "2", "shape": "H16-N1-C2-C3 -157°; C4-C5-C6-N7 -61°; C5-C6-N7-C8 114°; C6-N7-C8-O9 180°; C6-N7-C10-C11 -88°", "energy_above_the_lowest_kj_per_mol": 0.72}
{"conformer": "3", "shape": "H16-N1-C2-C3 158°; C4-C5-C6-N7 60°; C5-C6-N7-C8 -120°; C6-N7-C8-O9 -179°; C6-N7-C10-C11 -105°", "energy_above_the_lowest_kj_per_mol": 4.10}
{"conformer": "4", "shape": "H16-N1-C2-C3 -156°; C4-C5-C6-N7 -125°; C5-C6-N7-C8 -100°; C6-N7-C8-O9 2°; C6-N7-C10-C11 -74°", "energy_above_the_lowest_kj_per_mol": 4.36}
{"conformer": "5", "shape": "H16-N1-C2-C3 157°; C4-C5-C6-N7 -68°; C5-C6-N7-C8 115°; C6-N7-C8-O9 -178°; C6-N7-C10-C11 93°", "energy_above_the_lowest_kj_per_mol": 4.49}